**Computed acidities (gas phase, 298.15 K, from a machine-learned potential, ±2 kJ/mol)**

CC(=O)ON1CC1Oc1ccccc1:

| ion formed | atom | deprotonation enthalpy (kJ/mol) |
| --- | --- | --- |
| [CH2-]C(=O)ON1CC1Oc1ccccc1 | C | 1515 |

CC(C)C1CCC(Br)CC1S:

| ion formed | atom | deprotonation enthalpy (kJ/mol) |
| --- | --- | --- |
| CC(C)C1CCC(Br)CC1[S-] | S | 1432 |

CSc1ccc(NC(C)=O)c(C(=O)O)c1:

| ion formed | atom | deprotonation enthalpy (kJ/mol) |
| --- | --- | --- |
| CSc1ccc(NC(C)=O)c(C(=O)[O-])c1 | O | 1355 |
| CSc1ccc([N-]C(C)=O)c(C(=O)O)c1 | N | 1366 |
| [CH2-]C(=O)Nc1ccc(SC)cc1C(=O)O | C | 1507 |

N#Cc1ccc(O)cc1:

| ion formed | atom | deprotonation enthalpy (kJ/mol) |
| --- | --- | --- |
| N#Cc1ccc([O-])cc1 | O | 1388 |